Calculated conformers (gas phase, atoms numbered as in the SMILES, hydrogens last, ±0.4 kJ/mol)

C[C@@H]1CC[C@H](C=O)[C@@H]1S(N)(=O)=O

{"conformer": "1", "shape": "C4-C5-C6-O7 139°; C5-C8-S9-N10 60°; C8-S9-N10-H24 -95°", "energy_above_the_lowest_kj_per_mol": 0.00}
{"conformer": "2", "shape": "C4-C5-C6-O7 -7°; C5-C8-S9-N10 58°; C8-S9-N10-H24 123°", "energy_above_the_lowest_kj_per_mol": 3.73}
{"conformer": "3", "shape": "C4-C5-C6-O7 -16°; C5-C8-S9-N10 -53°; C8-S9-N10-H24 91°", "energy_above_the_lowest_kj_per_mol": 4.84}
{"conformer": "4", "shape": "C4-C5-C6-O7 10°; C5-C8-S9-N10 169°; C8-S9-N10-H24 -121°", "energy_above_the_lowest_kj_per_mol": 6.91}
{"conformer": "5", "shape": "C4-C5-C6-O7 -32°; C5-C8-S9-N10 -70°; C8-S9-N10-H24 88°; hydrogen bond N10-H···O7 2.21 Å", "energy_above_the_lowest_kj_per_mol": 7.77}

C[C@@H]1CC[C@@H](C=O)[C@H]2C[C@@H]2[C@H]1S(C)(=O)=O

{"conformer": "1", "shape": "C4-C5-C6-O7 19°; C10-C11-S12-C13 -51°", "energy_above_the_lowest_kj_per_mol": 0.00}
{"conformer": "2", "shape": "C4-C5-C6-O7 -3°; C10-C11-S12-C13 -59°", "energy_above_the_lowest_kj_per_mol": 3.81}
{"conformer": "3", "shape": "C4-C5-C6-O7 24°; C10-C11-S12-C13 53°", "energy_above_the_lowest_kj_per_mol": 4.40}
{"conformer": "4", "shape": "C4-C5-C6-O7 -120°; C10-C11-S12-C13 -54°", "energy_above_the_lowest_kj_per_mol": 5.65}
{"conformer": "5", "shape": "C4-C5-C6-O7 7°; C10-C11-S12-C13 60°", "energy_above_the_lowest_kj_per_mol": 7.34}

C[C@@H]1CC[C@H](C=O)[C@@H]2C[C@H]2[C@@H]1S(C)(=O)=O

{"conformer": "1", "shape": "C4-C5-C6-O7 -20°; C10-C11-S12-C13 72°", "energy_above_the_lowest_kj_per_mol": 0.00}
{"conformer": "2", "shape": "C4-C5-C6-O7 -130°; C10-C11-S12-C13 50°", "energy_above_the_lowest_kj_per_mol": 1.20}
{"conformer": "3", "shape": "C4-C5-C6-O7 -1°; C10-C11-S12-C13 52°", "energy_above_the_lowest_kj_per_mol": 4.40}
{"conformer": "4", "shape": "C4-C5-C6-O7 120°; C10-C11-S12-C13 71°", "energy_above_the_lowest_kj_per_mol": 5.93}

C[C@@H]1CC[C@@H](CC[C@@H](C)N[C@@H]2CCCS2)C1

{"conformer": "1", "shape": "C4-C5-C6-C7 -176°; C5-C6-C7-C8 -179°; C6-C7-C8-C9 170°; C7-C8-N10-C11 167°; C8-N10-C11-C12 -162°", "energy_above_the_lowest_kj_per_mol": 0.00}
{"conformer": "2", "shape": "C4-C5-C6-C7 -71°; C5-C6-C7-C8 79°; C6-C7-C8-C9 72°; C7-C8-N10-C11 78°; C8-N10-C11-C12 179°", "energy_above_the_lowest_kj_per_mol": 1.68}
{"conformer": "3", "shape": "C4-C5-C6-C7 -176°; C5-C6-C7-C8 179°; C6-C7-C8-C9 -62°; C7-C8-N10-C11 169°; C8-N10-C11-C12 -162°", "energy_above_the_lowest_kj_per_mol": 3.13}
{"conformer": "4", "shape": "C4-C5-C6-C7 -58°; C5-C6-C7-C8 -67°; C6-C7-C8-C9 167°; C7-C8-N10-C11 140°; C8-N10-C11-C12 67°", "energy_above_the_lowest_kj_per_mol": 5.02}
{"conformer": "5", "shape": "C4-C5-C6-C7 -62°; C5-C6-C7-C8 174°; C6-C7-C8-C9 65°; C7-C8-N10-C11 173°; C8-N10-C11-C12 -61°", "energy_above_the_lowest_kj_per_mol": 8.35}

C[C@@H]1CC[C@@H](CC[C@H](C)N[C@@H]2CCCS2)C1

{"conformer": "1", "shape": "C4-C5-C6-C7 -61°; C5-C6-C7-C8 178°; C6-C7-C8-C9 -170°; C7-C8-N10-C11 -162°; C8-N10-C11-C12 -178°", "energy_above_the_lowest_kj_per_mol": 0.00}
{"conformer": "2", "shape": "C4-C5-C6-C7 -61°; C5-C6-C7-C8 -172°; C6-C7-C8-C9 -62°; C7-C8-N10-C11 -162°; C8-N10-C11-C12 -178°", "energy_above_the_lowest_kj_per_mol": 0.47}
{"conformer": "3", "shape": "C4-C5-C6-C7 -58°; C5-C6-C7-C8 -54°; C6-C7-C8-C9 -59°; C7-C8-N10-C11 -162°; C8-N10-C11-C12 -180°", "energy_above_the_lowest_kj_per_mol": 4.69}
{"conformer": "4", "shape": "C4-C5-C6-C7 178°; C5-C6-C7-C8 169°; C6-C7-C8-C9 59°; C7-C8-N10-C11 -61°; C8-N10-C11-C12 -161°", "energy_above_the_lowest_kj_per_mol": 6.34}

C[C@@H]1CC[C@@H](CCCc2cccc3c2NCO3)C[C@H](C(F)F)C1

{"conformer": "1", "shape": "C4-C5-C6-C7 -160°; C5-C6-C7-C8 91°; C6-C7-C8-C9 -55°; C7-C8-C9-C10 104°; C18-C19-C20-F21 -62°", "energy_above_the_lowest_kj_per_mol": 0.00}
{"conformer": "2", "shape": "C4-C5-C6-C7 -49°; C5-C6-C7-C8 177°; C6-C7-C8-C9 -61°; C7-C8-C9-C10 -77°; C18-C19-C20-F21 62°", "energy_above_the_lowest_kj_per_mol": 7.82}
{"conformer": "3", "shape": "C4-C5-C6-C7 -165°; C5-C6-C7-C8 172°; C6-C7-C8-C9 -67°; C7-C8-C9-C10 100°; C18-C19-C20-F21 60°", "energy_above_the_lowest_kj_per_mol": 12.72}
{"conformer": "4", "shape": "C4-C5-C6-C7 -69°; C5-C6-C7-C8 -86°; C6-C7-C8-C9 61°; C7-C8-C9-C10 78°; C18-C19-C20-F21 57°", "energy_above_the_lowest_kj_per_mol": 13.56}
{"conformer": "5", "shape": "C4-C5-C6-C7 -61°; C5-C6-C7-C8 -62°; C6-C7-C8-C9 -58°; C7-C8-C9-C10 101°; C18-C19-C20-F21 174°", "energy_above_the_lowest_kj_per_mol": 14.55}